Computed torsional profiles (gas phase, the rest relaxed at each angle, atoms numbered as in the SMILES, hydrogens last, ±0.1 kcal/mol):

CO[SiH2]C(C)C:

C1-O2-Si3-C4 angle (degrees)  relative energy (kcal/mol)
0                             3.2
60                            1.0
120                           1.2
180                           0.0
240                           1.2
300                           1.0

CC#Cc1nccc(-c2ccccc2)n1:

C7-C8-C9-C10 angle (degrees)  relative energy (kcal/mol)
0                             0.1
60                            2.3
120                           2.2
180                           0.1
240                           2.2
300                           2.3

S=C=NCBr:

C2-N3-C4-Br5 angle (degrees)  relative energy (kcal/mol)
0                             0.0
60                            0.2
120                           1.2
180                           1.9
240                           1.2
300                           0.2

N#CCC#Cc1ccc(C(F)(F)F)cc1:

C8-C9-C10-F11 angle (degrees)  relative energy (kcal/mol)
0                              0.0
60                             0.0
120                            0.0
180                            0.0
240                            0.0
300                            0.0